Conformers (calculated, isolated molecules, atoms numbered as in the SMILES, hydrogens last, ±0.1 kcal/mol):

C#C[C@H]1CCCC[C@H]1CO

| conformer | shape | relative energy (kcal/mol) |
| --- | --- | --- |
| 1 | C7-C8-C9-O10 -176°; C8-C9-O10-H24 -173°; C2 on C3 axial; C9 on C8 equatorial | 0.00 |
| 2 | C7-C8-C9-O10 49°; C8-C9-O10-H24 56°; C2 on C3 axial; C9 on C8 equatorial | 0.23 |
| 3 | C7-C8-C9-O10 -66°; C8-C9-O10-H24 174°; C2 on C3 axial; C9 on C8 equatorial | 0.68 |
| 4 | C7-C8-C9-O10 -63°; C8-C9-O10-H24 -65°; C2 on C3 axial; C9 on C8 equatorial | 0.95 |
| 5 | C7-C8-C9-O10 -59°; C8-C9-O10-H24 -175°; C2 on C3 equatorial; C9 on C8 axial | 2.22 |

C#C[C@H]1CCCC[C@H]1Cl

| conformer | shape | relative energy (kcal/mol) |
| --- | --- | --- |
| 1 | C2 on C3 axial; Cl9 on C8 equatorial | 0.00 |
| 2 | C2 on C3 equatorial; Cl9 on C8 axial | 0.31 |
| 3 | differs in other angles | 6.47 |
| 4 | differs in other angles | 7.29 |

C#C[C@H]1CCCC[C@@H]1Cl

| conformer | shape | relative energy (kcal/mol) |
| --- | --- | --- |
| 1 | C2 on C3 axial; Cl9 on C8 axial | 0.00 |
| 2 | C2 on C3 equatorial; Cl9 on C8 equatorial | 0.54 |
| 3 | differs in other angles | 6.48 |
| 4 | differs in other angles | 7.50 |